**Enthalpies of homolysis (calculated, isolated molecules, 298.15 K, ±0.6 kcal/mol)**

CC(=O)COC(=O)NCC=O

bond: radicals formed, enthalpy of homolysis (kcal/mol)
- C-C: [CH2]NC(=O)OCC(C)=O + [CH]=O, 77.9
- C-H: CC(=O)COC(=O)N[CH]C=O + [H], 79.9
- C-C: C[C]=O + [CH2]OC(=O)NCC=O, 81.7
- C-O: [CH2]C(C)=O + [O]C(=O)NCC=O, 82.8
- C-C: [CH3] + O=[C]COC(=O)NCC=O, 85.5
- C-N: CC(=O)COC([NH])=O + [CH2]C=O, 89.8
- C-H: CC(=O)[CH]OC(=O)NCC=O + [H], 90.1
- C-H: CC(=O)COC(=O)NC[C]=O + [H], 90.8
- C-H: [CH2]C(=O)COC(=O)NCC=O + [H], 96.4
- C-O: CC(=O)C[O] + O=[C]NCC=O, 99.1
- C-N: CC(=O)CO[C]=O + [NH]CC=O, 103.9
- N-H: CC(=O)COC(=O)[N]CC=O + [H], 109.6

CC(=O)OCNc1cccc(S(C)(=O)=O)c1

- C-S: CC(=O)OCNc1cccc([S](=O)=O)c1 + [CH3], 71.7
- C-N: [CH2]OC(C)=O + CS(=O)(=O)c1cccc([NH])c1, 80.0
- C-S: CC(=O)OCNc1c[c]ccc1 + C[S](=O)=O, 83.5
- C-O: CC([O])=O + [CH2]Nc1cccc(S(C)(=O)=O)c1, 85.4
- C-C: [CH3] + CS(=O)(=O)c1cccc(NCO[C]=O)c1, 94.4
- N-H: CC(=O)OC[N]c1cccc(S(C)(=O)=O)c1 + [H], 94.5
- C-H: CC(=O)O[CH]Nc1cccc(S(C)(=O)=O)c1 + [H], 97.9
- C-H: [CH2]C(=O)OCNc1cccc(S(C)(=O)=O)c1 + [H], 98.9
- C-O: C[C]=O + CS(=O)(=O)c1cccc(NC[O])c1, 101.9
- C-H: [CH2]S(=O)(=O)c1cccc(NCOC(C)=O)c1 + [H], 104.3
- C-N: CC(=O)OC[NH] + CS(=O)(=O)c1c[c]ccc1, 105.5
- C-H: CC(=O)OCNc1c[c]cc(S(C)(=O)=O)c1 + [H], 113.0
- C-H: CC(=O)OCNc1[c]ccc(S(C)(=O)=O)c1 + [H], 113.7
- C-H: CC(=O)OCNc1[c]c(S(C)(=O)=O)ccc1 + [H], 114.3
- C-H: CC(=O)OCNc1cc[c]c(S(C)(=O)=O)c1 + [H], 115.4

NC(C(=O)OCCc1ccccc1)[N+](=O)[O-]

- C-N: N[CH]C(=O)OCCc1ccccc1 + O=[N+][O-], 42.2
- C-C: N[CH][N+](=O)[O-] + O=[C]OCCc1ccccc1, 74.5
- C-C: [CH2]OC(=O)C(N)[N+](=O)[O-] + [CH2]c1ccccc1, 79.6
- C-H: N[C](C(=O)OCCc1ccccc1)[N+](=O)[O-] + [H], 81.3
- C-H: NC(C(=O)OC[CH]c1ccccc1)[N+](=O)[O-] + [H], 89.7
- C-N: [NH2] + O=C([CH][N+](=O)[O-])OCCc1ccccc1, 91.2
- C-O: NC(C([O])=O)[N+](=O)[O-] + [CH2]Cc1ccccc1, 95.4
- C-H: NC(C(=O)O[CH]Cc1ccccc1)[N+](=O)[O-] + [H], 101.9
- C-O: NC([C]=O)[N+](=O)[O-] + [O]CCc1ccccc1, 103.1
- C-C: [CH2]COC(=O)C(N)[N+](=O)[O-] + [c]1ccccc1, 104.5
- N-H: [NH]C(C(=O)OCCc1ccccc1)[N+](=O)[O-] + [H], 105.8
- C-H: NC(C(=O)OCCc1[c]cccc1)[N+](=O)[O-] + [H], 112.2
- C-H: NC(C(=O)OCCc1c[c]ccc1)[N+](=O)[O-] + [H], 112.6
- C-H: NC(C(=O)OCCc1cc[c]cc1)[N+](=O)[O-] + [H], 112.9